## Reaction energies (computed, isolated molecules, 298.15 K, ±0.8 kcal/mol)

reaction: reaction enthalpy (kcal/mol); Gibbs energy of reaction (kcal/mol); log10 K
Cc1nc(O)cc(N(C)C)n1 + nitric acid, O[N+](=O)[O-] → Cc1nc(O)c([N+](=O)[O-])c(N(C)C)n1 + water, O: -23.2; -20.1; 14.8
Cc1nc(O)cc(N(C)C)n1 + chlorine, ClCl → CN(C)c1cc(O)nc(CCl)n1 + hydrogen chloride, Cl: -25.7; -24.7; 18.1
Cc1nc(O)cc(N(C)C)n1 + chlorine, ClCl → Cc1nc(O)c(Cl)c(N(C)C)n1 + hydrogen chloride, Cl: -21.5; -20.3; 14.9
Cc1nc(O)cc(N(C)C)n1 + chlorine, ClCl → Cc1nc(O)cc(N(C)CCl)n1 + hydrogen chloride, Cl: -32.3; -30.7; 22.5
Cc1nc(S)cc([N+](=O)[O-])n1 + chlorine, ClCl → Cc1nc(S)c(Cl)c([N+](=O)[O-])n1 + hydrogen chloride, Cl: -23.2; -22.8; 16.7
Cc1nc(S)cc([N+](=O)[O-])n1 + 3 hydrogen, [H][H] → Cc1nc(N)cc(S)n1 + 2 water, O: -122.4; -119.1; 87.3
Cc1nc(S)cc([N+](=O)[O-])n1 + nitric acid, O[N+](=O)[O-] → Cc1nc(S)c([N+](=O)[O-])c([N+](=O)[O-])n1 + water, O: -17.2; -15.4; 11.3
Cc1nc(S)cc([N+](=O)[O-])n1 + chlorine, ClCl → O=[N+]([O-])c1cc(S)nc(CCl)n1 + hydrogen chloride, Cl: -24.0; -22.9; 16.8
Clc1cc(-c2ccccc2)ncn1 + chlorine, ClCl → Clc1cc(-c2ccccc2)nc(Cl)n1 + hydrogen chloride, Cl: -29.4; -28.9; 21.2
Clc1cc(-c2ccccc2)ncn1 + nitric acid, O[N+](=O)[O-] → O=[N+]([O-])c1ccccc1-c1cc(Cl)ncn1 + water, O: -24.5; -22.9; 16.8
Clc1cc(-c2ccccc2)ncn1 + chlorine, ClCl → Clc1cccc(-c2cc(Cl)ncn2)c1 + hydrogen chloride, Cl: -28.9; -28.3; 20.8
Clc1cc(-c2ccccc2)ncn1 + nitric acid, O[N+](=O)[O-] → O=[N+]([O-])c1c(Cl)ncnc1-c1ccccc1 + water, O: -18.6; -17.2; 12.6
Fc1cc(-c2ccccc2)ncn1 + nitric acid, O[N+](=O)[O-] → O=[N+]([O-])c1ccc(-c2cc(F)ncn2)cc1 + water, O: -29.4; -28.0; 20.5
Fc1cc(-c2ccccc2)ncn1 + chlorine, ClCl → Fc1cc(-c2ccccc2Cl)ncn1 + hydrogen chloride, Cl: -26.5; -25.8; 18.9
Fc1cc(-c2ccccc2)ncn1 + chlorine, ClCl → Fc1cc(-c2ccccc2)nc(Cl)n1 + hydrogen chloride, Cl: -29.2; -28.6; 21.0
Fc1cc(-c2ccccc2)ncn1 + nitric acid, O[N+](=O)[O-] → O=[N+]([O-])c1c(F)ncnc1-c1ccccc1 + water, O: -17.7; -16.5; 12.1